# Conformers of C=C(CO/C=C/C(C)C)Oc1ccccc1, computed (gas phase, atoms numbered as in the SMILES, hydrogens last, ±0.1 kcal/mol)

{"conformer": "1", "shape": "C1-C2-C3-O4 3°; C2-C3-O4-C5 -179°; C3-O4-C5-C6 1°; C5-C6-C7-C8 -122°; C1-C2-O10-C11 -2°", "energy_above_the_lowest_kcal_per_mol": 0.00}
{"conformer": "2", "shape": "C1-C2-C3-O4 136°; C2-C3-O4-C5 -70°; C3-O4-C5-C6 -4°; C5-C6-C7-C8 2°; C1-C2-O10-C11 -13°", "energy_above_the_lowest_kcal_per_mol": 0.56}
{"conformer": "3", "shape": "C1-C2-C3-O4 111°; C2-C3-O4-C5 77°; C3-O4-C5-C6 -150°; C5-C6-C7-C8 121°; C1-C2-O10-C11 -54°", "energy_above_the_lowest_kcal_per_mol": 0.94}
{"conformer": "4", "shape": "C1-C2-C3-O4 122°; C2-C3-O4-C5 171°; C3-O4-C5-C6 4°; C5-C6-C7-C8 -120°; C1-C2-O10-C11 137°", "energy_above_the_lowest_kcal_per_mol": 1.08}
{"conformer": "5", "shape": "C1-C2-C3-O4 0°; C2-C3-O4-C5 -179°; C3-O4-C5-C6 0°; C5-C6-C7-C8 118°; C1-C2-O10-C11 64°", "energy_above_the_lowest_kcal_per_mol": 1.16}